## Computed vibrations (gas phase, harmonic)

### C=C[C@@H](O/C=C\S)[Si](C)(C)C, C8H16OSSi

Harmonic vibrations (cm^-1): 12, 39, 68, 69, 105, 131, 140, 152, 165, 166, 196, 202, 206, 211, 242, 288, 297, 356, 460, 558, 580, 638, 667, 681, 693, 705, 711, 740, 748, 767, 811, 867, 867, 878, 884, 933, 934, 972, 1019, 1029, 1083, 1148, 1194, 1256, 1287, 1289, 1295, 1315, 1340, 1382, 1449, 1456, 1460, 1462, 1467, 1471, 1478, 1676, 1684, 2714, 2972, 3028, 3029, 3031, 3108, 3111, 3114, 3115, 3118, 3120, 3145, 3156, 3180, 3230, 3246
Zero-point energy: 573.0 kJ/mol
Entropy at 298.15 K (vibrations below 60 cm^-1 counted as 60): 534.7 J/(mol K)
Rotational constants (GHz): 1.217, 0.466, 0.408

### C=C[C@@H](O/C=C/S)c1ccc(N)cc1, C11H13NOS

Harmonic vibrations (cm^-1): 35, 39, 73, 91, 97, 139, 145, 181, 185, 239, 277, 287, 316, 371, 376, 413, 422, 479, 538, 576, 599, 629, 649, 665, 742, 772, 816, 831, 832, 840, 866, 926, 951, 958, 965, 976, 987, 1005, 1025, 1033, 1093, 1098, 1143, 1193, 1202, 1233, 1289, 1306, 1310, 1326, 1339, 1354, 1366, 1386, 1450, 1472, 1560, 1635, 1658, 1669, 1675, 1693, 2705, 2984, 3151, 3161, 3169, 3172, 3181, 3188, 3196, 3216, 3245, 3568, 3670
Zero-point energy: 564.7 kJ/mol
Entropy at 298.15 K (vibrations below 60 cm^-1 counted as 60): 506.6 J/(mol K)
Rotational constants (GHz): 0.700, 0.423, 0.299

### C=C[C@@H](O/C=C\SC)C1CC1, C9H14OS

Harmonic vibrations (cm^-1): 22, 40, 58, 75, 102, 127, 174, 177, 220, 239, 284, 337, 393, 445, 478, 592, 641, 678, 719, 747, 780, 803, 838, 882, 895, 920, 952, 958, 977, 994, 1009, 1017, 1030, 1053, 1076, 1095, 1137, 1161, 1200, 1209, 1224, 1257, 1299, 1318, 1351, 1362, 1386, 1434, 1454, 1476, 1478, 1493, 1520, 1678, 1693, 2971, 3047, 3136, 3144, 3147, 3149, 3150, 3156, 3160, 3178, 3203, 3232, 3244, 3245
Zero-point energy: 551.0 kJ/mol
Entropy at 298.15 K (vibrations below 60 cm^-1 counted as 60): 477.8 J/(mol K)
Rotational constants (GHz): 1.958, 0.442, 0.399

### C=C[C@@H](O/C=C/SC)S(C)(=O)=O, C7H12O3S2

Harmonic vibrations (cm^-1): 40, 46, 51, 90, 106, 133, 165, 165, 178, 196, 214, 247, 311, 320, 336, 358, 414, 438, 520, 528, 604, 641, 717, 731, 804, 870, 902, 943, 949, 964, 972, 977, 985, 998, 1008, 1028, 1128, 1154, 1197, 1252, 1281, 1316, 1346, 1354, 1354, 1359, 1376, 1447, 1454, 1465, 1474, 1490, 1658, 1692, 3034, 3048, 3067, 3142, 3150, 3164, 3173, 3185, 3192, 3196, 3214, 3260
Zero-point energy: 487.9 kJ/mol
Entropy at 298.15 K (vibrations below 60 cm^-1 counted as 60): 508.8 J/(mol K)
Rotational constants (GHz): 1.176, 0.407, 0.336

### C=C[C@@H](O/C=C\SC)S(C)(=O)=O, C7H12O3S2

Harmonic vibrations (cm^-1): 12, 32, 50, 66, 92, 108, 168, 171, 187, 191, 223, 233, 292, 331, 344, 427, 432, 471, 519, 569, 612, 674, 698, 715, 748, 807, 869, 877, 964, 969, 973, 978, 991, 1003, 1022, 1029, 1104, 1150, 1195, 1241, 1256, 1317, 1343, 1350, 1360, 1372, 1386, 1449, 1453, 1465, 1479, 1493, 1678, 1689, 3023, 3051, 3066, 3142, 3152, 3160, 3172, 3184, 3196, 3200, 3223, 3258
Zero-point energy: 487.2 kJ/mol
Entropy at 298.15 K (vibrations below 60 cm^-1 counted as 60): 512.1 J/(mol K)
Rotational constants (GHz): 1.399, 0.368, 0.325

### C=C[C@@H](O/C=C\SC)c1ccc([N+](=O)[O-])cc1, C12H13NO3S

Harmonic vibrations (cm^-1): 20, 29, 47, 52, 57, 64, 78, 115, 147, 173, 192, 209, 242, 271, 308, 354, 377, 401, 417, 473, 514, 526, 537, 619, 635, 678, 696, 720, 730, 748, 766, 809, 838, 854, 872, 884, 890, 950, 965, 978, 986, 1000, 1009, 1012, 1034, 1047, 1118, 1130, 1133, 1180, 1199, 1224, 1247, 1297, 1313, 1322, 1342, 1351, 1361, 1383, 1387, 1444, 1464, 1478, 1492, 1533, 1585, 1648, 1655, 1676, 1697, 3010, 3050, 3141, 3147, 3152, 3158, 3172, 3181, 3189, 3201, 3233, 3234, 3242
Zero-point energy: 604.7 kJ/mol
Entropy at 298.15 K (vibrations below 60 cm^-1 counted as 60): 568.1 J/(mol K)
Rotational constants (GHz): 0.517, 0.249, 0.180